# Conformers (computed, gas phase, atoms numbered as in the SMILES, hydrogens last, ±0.4 kJ/mol)

## C#CCCC(=C)O

conformer: shape, energy above the lowest (kJ/mol)
- 1: C2-C3-C4-C5 -180°; C3-C4-C5-C6 117°; C4-C5-O7-H15 179°, 0.00
- 2: C2-C3-C4-C5 -65°; C3-C4-C5-C6 118°; C4-C5-O7-H15 177°, 0.84
- 3: C2-C3-C4-C5 69°; C3-C4-C5-C6 118°; C4-C5-O7-H15 16°, 1.68
- 4: C2-C3-C4-C5 -70°; C3-C4-C5-C6 -1°; C4-C5-O7-H15 -180°, 3.92
- 5: C2-C3-C4-C5 -180°; C3-C4-C5-C6 0°; C4-C5-O7-H15 -1°, 8.33

## CC(C)(C)[C@@H]1CCCO[C@H]1NO

- 1: C1-C2-C5-C6 -158°; O9-C10-N11-O12 58°; C10-N11-O12-H31 -48°; C2 on C5 equatorial; N11 on C10 equatorial; hydrogen bond O12-H···O9 2.16 Å, 0.00
- 2: C1-C2-C5-C6 173°; O9-C10-N11-O12 -79°; C10-N11-O12-H31 105°, 10.11
- 3: C1-C2-C5-C6 -168°; O9-C10-N11-O12 -162°; C10-N11-O12-H31 -127°, 17.03
- 4: C1-C2-C5-C6 77°; O9-C10-N11-O12 56°; C10-N11-O12-H31 -47°; hydrogen bond O12-H···O9 2.10 Å, 19.80